Computed heats of reaction (isolated molecules, 298.15 K, machine-learned potential, ±0.02 eV):

reaction,type,ΔH (eV),Gibbs energy of reaction (eV)
N#CCC1(Br)CCC1 = N#CCC1=CCC1 + hydrogen bromide (Br),reverse of the addition of hydrogen bromide to the C=C bond,0.918,0.417
N#CCC1CCC1Cl = N#CCC1=CCC1 + hydrogen chloride (Cl),reverse of the addition of hydrogen chloride to the C=C bond,0.885,0.398
N#CCC1(Cl)CCC1 = N#CCC1=CCC1 + hydrogen chloride (Cl),reverse of the addition of hydrogen chloride to the C=C bond,0.856,0.354
NC(=O)CC1=CCC1 = N#CCC1=CCC1 + water (O),reverse of the addition of water to the C≡N bond,0.798,0.317
acetonitrile (CC#N) + CC1=CCC1 = N#CCC1=CCC1 + methane (C),reverse of the exchange of groups with methane,-0.008,0.035
cyanomethylcyclobutane (N#CCC1CCC1) = N#CCC1=CCC1 + hydrogen ([H][H]),reverse of the hydrogenation of the C=C bond,1.404,0.998
N#CCC1CCC1Br = N#CCC1=CCC1 + hydrogen bromide (Br),reverse of the addition of hydrogen bromide to the C=C bond,0.962,0.472
N#CCC1=CC(Cl)C1 + hydrogen chloride (Cl) = N#CCC1=CCC1 + chlorine (ClCl),reverse of the chlorination of a saturated carbon,1.308,1.285